**Bond strengths (calculated, isolated molecules, 298.15 K, ±0.5 kcal/mol)**

CSc1cc(Br)on1

| bond | radicals formed | bond dissociation enthalpy (kcal/mol) |
| --- | --- | --- |
| C-S | [CH3] + [S]c1cc(Br)on1 | 73.3 |
| C-Br | CSc1c[c]on1 + [Br] | 84.2 |
| C-S | C[S] + Brc1c[c]no1 | 91.8 |
| C-H | [CH2]Sc1cc(Br)on1 + [H] | 96.1 |
| C-H | CSc1[c]c(Br)on1 + [H] | 122.7 |

CSc1cc(C#N)no1

| bond | radicals formed | bond dissociation enthalpy (kcal/mol) |
| --- | --- | --- |
| C-S | [CH3] + N#Cc1cc([S])on1 | 68.1 |
| C-S | C[S] + N#Cc1c[c]on1 | 93.9 |
| C-H | [CH2]Sc1cc(C#N)no1 + [H] | 96.2 |
| C-H | CSc1[c]c(C#N)no1 + [H] | 123.5 |
| C-C | CSc1c[c]no1 + [C]#N | 132.5 |

CSc1cc(C#N)on1

| bond | radicals formed | bond dissociation enthalpy (kcal/mol) |
| --- | --- | --- |
| C-S | [CH3] + N#Cc1cc([S])no1 | 74.1 |
| C-S | C[S] + N#Cc1c[c]no1 | 92.9 |
| C-H | [CH2]Sc1cc(C#N)on1 + [H] | 96.4 |
| C-H | CSc1[c]c(C#N)on1 + [H] | 122.8 |
| C-C | CSc1c[c]on1 + [C]#N | 133.8 |

CSc1cc(C(=O)O)on1

| bond | radicals formed | bond dissociation enthalpy (kcal/mol) |
| --- | --- | --- |
| C-S | [CH3] + O=C(O)c1cc([S])no1 | 73.5 |
| C-S | C[S] + O=C(O)c1c[c]no1 | 92.5 |
| C-H | [CH2]Sc1cc(C(=O)O)on1 + [H] | 96.1 |
| C-C | CSc1c[c]on1 + O=[C]O | 108.2 |
| C-O | CSc1cc([C]=O)on1 + [OH] | 109.7 |
| O-H | CSc1cc(C([O])=O)on1 + [H] | 111.5 |
| C-H | CSc1[c]c(C(=O)O)on1 + [H] | 122.8 |